## Conformers (computed, gas phase, atoms numbered as in the SMILES, hydrogens last, ±0.1 kcal/mol)

### CC(C)(C)[C@@H]1CS[C@@H](CCCc2ccncc2)C1

conformer,shape,ΔE (kcal/mol)
1,C1-C2-C5-C6 -51°; S7-C8-C9-C10 -168°; C8-C9-C10-C11 -159°; C9-C10-C11-C12 66°; C10-C11-C12-C13 71°,0.00
2,C1-C2-C5-C6 -53°; S7-C8-C9-C10 -60°; C8-C9-C10-C11 177°; C9-C10-C11-C12 -59°; C10-C11-C12-C13 118°,0.20
3,C1-C2-C5-C6 -170°; S7-C8-C9-C10 -61°; C8-C9-C10-C11 176°; C9-C10-C11-C12 -60°; C10-C11-C12-C13 -52°,0.27
4,C1-C2-C5-C6 -56°; S7-C8-C9-C10 -63°; C8-C9-C10-C11 177°; C9-C10-C11-C12 61°; C10-C11-C12-C13 72°,0.32
5,C1-C2-C5-C6 67°; S7-C8-C9-C10 -56°; C8-C9-C10-C11 -59°; C9-C10-C11-C12 -176°; C10-C11-C12-C13 93°,0.77

### CC(C)(C)[C@@H]1CS[C@H](CCCc2ccncc2)C1

conformer,shape,ΔE (kcal/mol)
1,C1-C2-C5-C6 -172°; S7-C8-C9-C10 58°; C8-C9-C10-C11 57°; C9-C10-C11-C12 57°; C10-C11-C12-C13 -119°,0.00
2,C1-C2-C5-C6 -53°; S7-C8-C9-C10 61°; C8-C9-C10-C11 177°; C9-C10-C11-C12 -65°; C10-C11-C12-C13 105°,0.07
3,C1-C2-C5-C6 -55°; S7-C8-C9-C10 61°; C8-C9-C10-C11 177°; C9-C10-C11-C12 62°; C10-C11-C12-C13 70°,0.23
4,C1-C2-C5-C6 68°; S7-C8-C9-C10 63°; C8-C9-C10-C11 -180°; C9-C10-C11-C12 -178°; C10-C11-C12-C13 89°,0.31
5,C1-C2-C5-C6 69°; S7-C8-C9-C10 57°; C8-C9-C10-C11 57°; C9-C10-C11-C12 176°; C10-C11-C12-C13 84°,0.34

### CC(C)(C)[C@@H]1CS[C@@H](OC(=O)c2ccsn2)N[C@@H]1Br

conformer,shape,ΔE (kcal/mol)
1,C1-C2-C5-C6 163°; S7-C8-O9-C10 -169°; C8-O9-C10-O11 -6°; O9-C10-C12-C13 175°; C2 on C5 equatorial; O9 on C8 equatorial; Br19 on C18 axial; hydrogen bond N17-H···O11 2.22 Å,0.00
2,C1-C2-C5-C6 -79°; S7-C8-O9-C10 -168°; C8-O9-C10-O11 -4°; O9-C10-C12-C13 -1°; C2 on C5 equatorial; O9 on C8 equatorial; Br19 on C18 axial; hydrogen bond N17-H···O11 2.25 Å,0.43
3,C1-C2-C5-C6 164°; S7-C8-O9-C10 -89°; C8-O9-C10-O11 2°; O9-C10-C12-C13 -175°; C2 on C5 equatorial; O9 on C8 equatorial; Br19 on C18 axial,0.71
4,C1-C2-C5-C6 166°; S7-C8-O9-C10 -126°; C8-O9-C10-O11 4°; O9-C10-C12-C13 -179°; C2 on C5 equatorial; O9 on C8 equatorial; Br19 on C18 axial,3.36

### CC(C)(C)[C@@H]1CS[C@@H](OC(=O)c2ccsn2)N[C@H]1Br

conformer,shape,ΔE (kcal/mol)
1,C1-C2-C5-C6 -38°; S7-C8-O9-C10 -171°; C8-O9-C10-O11 4°; O9-C10-C12-C13 178°; C2 on C5 axial; O9 on C8 axial; Br19 on C18 axial,0.00
2,C1-C2-C5-C6 -179°; S7-C8-O9-C10 -170°; C8-O9-C10-O11 3°; O9-C10-C12-C13 14°,1.94
3,C1-C2-C5-C6 56°; S7-C8-O9-C10 -170°; C8-O9-C10-O11 1°; O9-C10-C12-C13 177°,1.98
4,C1-C2-C5-C6 -64°; S7-C8-O9-C10 -69°; C8-O9-C10-O11 0°; O9-C10-C12-C13 -6°,3.94
5,C1-C2-C5-C6 176°; S7-C8-O9-C10 -70°; C8-O9-C10-O11 0°; O9-C10-C12-C13 -180°,4.38

### CC(C)(C)[C@@H]1CS[C@H](OC(=O)c2ccsn2)N[C@H]1Br

conformer,shape,ΔE (kcal/mol)
1,C1-C2-C5-C6 -169°; S7-C8-O9-C10 168°; C8-O9-C10-O11 4°; O9-C10-C12-C13 180°; hydrogen bond N17-H···O11 2.25 Å,0.00
2,C1-C2-C5-C6 65°; S7-C8-O9-C10 71°; C8-O9-C10-O11 -1°; O9-C10-C12-C13 174°,0.42
3,C1-C2-C5-C6 68°; S7-C8-O9-C10 168°; C8-O9-C10-O11 3°; O9-C10-C12-C13 0°; hydrogen bond N17-H···O11 2.24 Å,0.59
4,C1-C2-C5-C6 82°; S7-C8-O9-C10 168°; C8-O9-C10-O11 5°; O9-C10-C12-C13 -179°; C2 on C5 axial; O9 on C8 equatorial; Br19 on C18 axial; hydrogen bond N17-H···O11 2.25 Å,2.07
5,C1-C2-C5-C6 -172°; S7-C8-O9-C10 166°; C8-O9-C10-O11 -2°; O9-C10-C12-C13 178°,4.60

### CC(C)(C)[C@@H]1CS[C@@H](S(=O)(=O)[C@@H]2CCCSCO2)C[C@@H]1O

conformer,shape,ΔE (kcal/mol)
1,C1-C2-C5-C6 44°; S7-C8-S9-O10 54°; C8-S9-C12-C13 -172°; C19-C20-O21-H47 58°; C2 on C5 equatorial; S9 on C8 equatorial; O21 on C20 axial,0.00
2,C1-C2-C5-C6 -76°; S7-C8-S9-O10 -49°; C8-S9-C12-C13 173°; C19-C20-O21-H47 169°; C2 on C5 equatorial; S9 on C8 equatorial; O21 on C20 axial,1.06
3,C1-C2-C5-C6 -71°; S7-C8-S9-O10 39°; C8-S9-C12-C13 176°; C19-C20-O21-H47 58°,1.78
4,C1-C2-C5-C6 54°; S7-C8-S9-O10 -62°; C8-S9-C12-C13 -165°; C19-C20-O21-H47 -72°,1.86
5,C1-C2-C5-C6 176°; S7-C8-S9-O10 171°; C8-S9-C12-C13 -177°; C19-C20-O21-H47 -71°,2.51